Proton affinities of COC(O)(CCN)c1ccncc1, computed (isolated molecules, 298.15 K, machine-learned potential, ±2 kJ/mol)

ion formed,atom,proton affinity (kJ/mol)
COC(O)(CCN)c1cc[nH+]cc1,N,974.2
COC(O)(CC[NH3+])c1ccncc1,N,945.7